Electron affinities of radicals (computed, isolated molecules, 298.15 K, from a machine-learned potential, ±2 kJ/mol):

radical: anion; electron affinity (kJ/mol)
C=CC[N]C(=O)C(N)Cl: C=CC[N-]C(=O)C(N)Cl; 314
C=CCNC(=O)[C](N)Cl: C=CCNC(=O)[C-](N)Cl; 123
C=CC[N]C(=O)C(N)F: C=CC[N-]C(=O)C(N)F; 306
C=CCNC(=O)[C](N)F: C=CCNC(=O)[C-](N)F; 105
C=CC[N]C(=O)C(N)N: C=CC[N-]C(=O)C(N)N; 295
C=CCNC(=O)[C](N)N: C=CCNC(=O)[C-](N)N; 78
C=CCNC(=O)C([NH])N: C=CCNC(=O)C([NH-])N; 163
C=CC[N]C(=O)C(N)N(C)C: C=CC[N-]C(=O)C(N)N(C)C; 292
C=CCNC(=O)[C](N)N(C)C: C=CCNC(=O)[C-](N)N(C)C; 94
C=CCNC(=O)C([NH])N(C)C: C=CCNC(=O)C([NH-])N(C)C; 158
C=CC[N]C(=O)C(N)O: C=CC[N-]C(=O)C(N)O; 314
C=CCNC(=O)[C](N)O: C=CCNC(=O)[C-](N)O; 91
C=CCNC(=O)C([NH])O: C=CCNC(=O)C([NH-])O; 177
C=CCNC(=O)C(N)[O]: C=CCNC(=O)C(N)[O-]; 263
C=CC[N]C(=O)C(N)OC(C)=O: C=CC[N-]C(=O)C(N)OC(C)=O; 300
C=CCNC(=O)[C](N)OC(C)=O: C=CCNC(=O)[C-](N)OC(C)=O; 117
[CH2]C(=O)OC(N)C(=O)NCC=C: C=CCNC(=O)C(N)OC([CH2-])=O; 219
C=CC[N]C(=O)C(N)S(C)(=O)=O: C=CC[N-]C(=O)C(N)S(C)(=O)=O; 347
C=CCNC(=O)[C](N)S(C)(=O)=O: C=CCNC(=O)[C-](N)S(C)(=O)=O; 190
[CH2]S(=O)(=O)C(N)C(=O)NCC=C: C=CCNC(=O)C(N)S([CH2-])(=O)=O; 262
C=CC[N]C(=O)C(N)[N+](=O)[O-]: C=CC[N-]C(=O)C(N)[N+](=O)[O-]; 337
C=CC[N]C(=O)C(N)c1ccccc1: C=CC[N-]C(=O)C(N)c1ccccc1; 296
C=CCNC(=O)[C](N)c1ccccc1: C=CCNC(=O)[C-](N)c1ccccc1; 131
C=CCNC(=O)C([NH])c1ccccc1: C=CCNC(=O)C([NH-])c1ccccc1; 179
C=CC[N]C(=O)CN: C=CC[N-]C(=O)CN; 282
C=CCNC(=O)[CH]N: C=CCNC(=O)[CH-]N; 107
CC#C[C](N)C(=O)NCC1CCC1: CC#C[C-](N)C(=O)NCC1CCC1; 109
CC#CC([NH])C(=O)NCC1CCC1: CC#CC([NH-])C(=O)NCC1CCC1; 173
CC#CC(N)C(=O)[N]CC1CCC1: CC#CC(N)C(=O)[N-]CC1CCC1; 285
CC#CC[N]C(=O)CN: CC#CC[N-]C(=O)CN; 288
CC#CCNC(=O)[CH]N: CC#CCNC(=O)[CH-]N; 108